Conformers, calculated (gas phase, atoms numbered as in the SMILES, hydrogens last, ±0.4 kJ/mol)

C=C[C@@H](CO)S/C=C\[C@H]1CO1:

conformer	shape	ΔE (kJ/mol)
1	C1-C2-C3-C4 131°; C2-C3-C4-O5 60°; C3-C4-O5-H18 58°; C2-C3-S6-C7 174°; C3-S6-C7-C8 150°	0.00
2	C1-C2-C3-C4 110°; C2-C3-C4-O5 -66°; C3-C4-O5-H18 57°; C2-C3-S6-C7 170°; C3-S6-C7-C8 147°	0.03
3	C1-C2-C3-C4 131°; C2-C3-C4-O5 56°; C3-C4-O5-H18 60°; C2-C3-S6-C7 58°; C3-S6-C7-C8 150°	0.67
4	C1-C2-C3-C4 113°; C2-C3-C4-O5 179°; C3-C4-O5-H18 -74°; C2-C3-S6-C7 150°; C3-S6-C7-C8 130°; hydrogen bond O5-H···O11 1.95 Å	6.10
5	C1-C2-C3-C4 -8°; C2-C3-C4-O5 -177°; C3-C4-O5-H18 -76°; C2-C3-S6-C7 146°; C3-S6-C7-C8 129°; hydrogen bond O5-H···O11 1.95 Å	6.39

N[C@@H](C=O)CCCO:

conformer	shape	ΔE (kJ/mol)
1	H9-N1-C2-C3 -71°; N1-C2-C3-O4 1°; N1-C2-C5-C6 52°; C2-C5-C6-C7 49°; C5-C6-C7-O8 -81°; hydrogen bond O8-H···N1 1.96 Å	0.00
2	H9-N1-C2-C3 50°; N1-C2-C3-O4 1°; N1-C2-C5-C6 56°; C2-C5-C6-C7 54°; C5-C6-C7-O8 54°	5.05
3	H9-N1-C2-C3 148°; N1-C2-C3-O4 -10°; N1-C2-C5-C6 -45°; C2-C5-C6-C7 -54°; C5-C6-C7-O8 -53°	5.75
4	H9-N1-C2-C3 11°; N1-C2-C3-O4 0°; N1-C2-C5-C6 72°; C2-C5-C6-C7 -59°; C5-C6-C7-O8 -55°; hydrogen bond N1-H···O4 2.23 Å	7.99
5	H9-N1-C2-C3 -49°; N1-C2-C3-O4 6°; N1-C2-C5-C6 -58°; C2-C5-C6-C7 -173°; C5-C6-C7-O8 62°	8.86

C[S@@](=O)[P@@H]CCl:

conformer	shape	ΔE (kJ/mol)
1	C1-S2-P4-C5 -159°; S2-P4-C5-Cl6 -80°	0.00
2	C1-S2-P4-C5 -163°; S2-P4-C5-Cl6 164°	2.48
3	C1-S2-P4-C5 68°; S2-P4-C5-Cl6 41°	12.79
4	C1-S2-P4-C5 -73°; S2-P4-C5-Cl6 87°	14.02

C[S@@](=O)[P@H]CCl:

conformer	shape	ΔE (kJ/mol)
1	C1-S2-P4-C5 -86°; S2-P4-C5-Cl6 96°	0.00
2	C1-S2-P4-C5 -171°; S2-P4-C5-Cl6 -61°	9.96
3	C1-S2-P4-C5 -176°; S2-P4-C5-Cl6 -172°	13.72
4	C1-S2-P4-C5 -54°; S2-P4-C5-Cl6 -46°	24.71
5	C1-S2-P4-C5 43°; S2-P4-C5-Cl6 62°	28.08

CS(=O)(=O)[C@@]12CN[C@@H]1SCS2:

conformer	shape	ΔE (kJ/mol)
1	C1-S2-C5-C6 -165°	0.00
2	C1-S2-C5-C6 86°	11.01
3	C1-S2-C5-C6 76°	16.53
4	C1-S2-C5-C6 -45°	24.62

CS(=O)(=O)[C@@]12CN[C@H]1SCS2:

conformer	shape	ΔE (kJ/mol)
1	C1-S2-C5-C6 -172°; hydrogen bond N7-H···O3 2.13 Å	0.00
2	C1-S2-C5-C6 -57°	1.54
3	C1-S2-C5-C6 77°; hydrogen bond N7-H···O4 2.17 Å	4.72
4	C1-S2-C5-C6 -171°	14.23